## Electron affinities of radicals, calculated (isolated molecules, 298.15 K, machine-learned potential, ±0.5 kcal/mol)

radical: anion | electron affinity (kcal/mol)
- CC(O)C1CC[N]C1: CC(O)C1CC[N-]C1 | 31.4
- CC([NH])c1cnon1: CC([NH-])c1cnon1 | 37.4
- CC([O])C1CCNC1: CC([O-])C1CCNC1 | 48.3
- CC([S])C1CCCC1: CC([S-])C1CCCC1 | 50.4
- CC([O])C1(F)CC1S: CC([O-])C1(F)CC1S | 58.1
- CC(O)C1(F)CC1[S]: CC(O)C1(F)CC1[S-] | 60.8
- CC([O])n1ccnc1: CC([O-])n1ccnc1 | 68.8
- CC([O])c1nc(F)ns1: CC([O-])c1nc(F)ns1 | 72.1